## Vibrations, calculated (gas phase, harmonic)

### C[S@](=O)C1=CCC[C@H]1CF, C7H11FOS

Harmonic vibrations (cm^-1): 76, 89, 109, 144, 163, 219, 239, 273, 288, 348, 375, 421, 493, 606, 634, 693, 782, 842, 887, 932, 943, 956, 977, 989, 1009, 1052, 1073, 1112, 1134, 1139, 1196, 1239, 1260, 1267, 1300, 1325, 1333, 1347, 1382, 1422, 1462, 1473, 1488, 1505, 1517, 1656, 3021, 3036, 3041, 3048, 3055, 3092, 3112, 3115, 3158, 3164, 3217
Zero-point energy: 4.663 eV
Entropy at 298.15 K (vibrations below 60 cm^-1 counted as 60): 423.2 J/(mol K)
Rotational constants (GHz): 1.417, 1.064, 0.689

### C[S@](=O)C1=CCC[C@@H]1CF, C7H11FOS

Harmonic vibrations (cm^-1): 40, 93, 117, 135, 178, 203, 222, 279, 299, 315, 397, 415, 514, 596, 675, 696, 802, 857, 861, 914, 934, 950, 968, 988, 1012, 1053, 1076, 1096, 1104, 1115, 1198, 1237, 1261, 1266, 1312, 1323, 1331, 1356, 1358, 1420, 1454, 1472, 1487, 1505, 1526, 1655, 3036, 3046, 3052, 3063, 3075, 3093, 3126, 3145, 3154, 3157, 3198
Zero-point energy: 4.662 eV
Entropy at 298.15 K (vibrations below 60 cm^-1 counted as 60): 425.4 J/(mol K)
Rotational constants (GHz): 1.564, 0.878, 0.673

### C[S@](=O)C1=CCC[C@@H]1F, C6H9FOS

Harmonic vibrations (cm^-1): 57, 96, 143, 167, 232, 269, 275, 298, 362, 437, 508, 610, 695, 718, 793, 869, 875, 935, 946, 958, 982, 998, 1049, 1064, 1091, 1124, 1191, 1245, 1270, 1312, 1335, 1340, 1363, 1378, 1451, 1470, 1475, 1498, 1661, 3049, 3052, 3071, 3092, 3097, 3133, 3162, 3163, 3212
Zero-point energy: 3.879 eV
Entropy at 298.15 K (vibrations below 60 cm^-1 counted as 60): 398.5 J/(mol K)
Rotational constants (GHz): 2.378, 1.083, 0.832

### C[S@](=O)C1=CCC[C@@H]1N, C6H11NOS

Harmonic vibrations (cm^-1): 53, 124, 142, 176, 221, 276, 295, 312, 331, 376, 412, 499, 618, 695, 698, 810, 827, 861, 920, 932, 944, 950, 973, 1007, 1054, 1067, 1092, 1115, 1184, 1216, 1244, 1281, 1317, 1330, 1345, 1363, 1400, 1454, 1471, 1475, 1492, 1656, 1664, 2993, 3045, 3049, 3057, 3095, 3116, 3154, 3156, 3198, 3478, 3570
Zero-point energy: 4.562 eV
Entropy at 298.15 K (vibrations below 60 cm^-1 counted as 60): 401.2 J/(mol K)
Rotational constants (GHz): 2.406, 1.048, 0.913

### C[S@](=O)C1=CCC[C@H]1Oc1ccccc1, C12H14O2S

Harmonic vibrations (cm^-1): 28, 40, 56, 90, 116, 136, 162, 220, 225, 253, 279, 325, 342, 398, 420, 435, 512, 520, 562, 621, 629, 696, 703, 709, 764, 800, 829, 835, 868, 891, 900, 939, 953, 959, 978, 982, 997, 1008, 1017, 1045, 1052, 1079, 1095, 1106, 1115, 1171, 1189, 1196, 1243, 1268, 1277, 1308, 1326, 1333, 1336, 1359, 1362, 1391, 1453, 1464, 1478, 1491, 1496, 1531, 1636, 1651, 1666, 3047, 3049, 3062, 3080, 3096, 3127, 3152, 3172, 3184, 3190, 3196, 3202, 3211, 3218
Zero-point energy: 6.404 eV
Entropy at 298.15 K (vibrations below 60 cm^-1 counted as 60): 498.0 J/(mol K)
Rotational constants (GHz): 0.933, 0.334, 0.288

### C[S@](=O)C1=CCC[C@@H]1Oc1ccccc1, C12H14O2S

Harmonic vibrations (cm^-1): 33, 39, 59, 96, 111, 153, 172, 221, 226, 239, 273, 311, 337, 385, 420, 479, 501, 520, 558, 621, 626, 695, 704, 715, 764, 795, 831, 837, 877, 890, 901, 939, 958, 960, 979, 983, 998, 1009, 1018, 1045, 1049, 1078, 1094, 1107, 1124, 1171, 1191, 1195, 1245, 1266, 1274, 1307, 1326, 1333, 1337, 1359, 1361, 1388, 1447, 1467, 1478, 1491, 1498, 1531, 1636, 1651, 1665, 3042, 3048, 3049, 3065, 3094, 3125, 3160, 3163, 3185, 3191, 3203, 3211, 3214, 3218
Zero-point energy: 6.405 eV
Entropy at 298.15 K (vibrations below 60 cm^-1 counted as 60): 497.2 J/(mol K)
Rotational constants (GHz): 1.076, 0.305, 0.261